Enthalpies of isomers, computed (isolated molecules, 298.15 K, ±1.1 kJ/mol):

C7H10F3NO2

isomer,enthalpy above the lowest of these (kJ/mol)
CN(/C=C/C(F)(F)F)CCC(=O)O,0
CN(/C=C\C(F)(F)F)CCC(=O)O,20

C6H8BrNO2

isomer,enthalpy above the lowest of these (kJ/mol)
CC#C[C@@H](Br)CC[N+](=O)[O-],0
C#CCCC[C@@H](Br)[N+](=O)[O-],27

C11H9FN2OS

isomer,enthalpy above the lowest of these (kJ/mol)
Nc1cc(S)c(/C=N/O)c2ccc(F)cc12,0
Nc1cc(S)c(/C=N\O)c2ccc(F)cc12,3